Molecules relaxed and distorted, calculated positions (Å). Atoms in the order of the SMILES, hydrogens last

O=C(C(=O)c1cccs1)c1ccco1

87.9 kcal/mol higher:
atom x y z
O1 -1.670 0.470 0.832
C2 -0.788 -0.317 0.195
C3 0.654 -0.335 0.596
O4 1.051 -1.437 0.701
C5 1.173 0.816 1.245
C6 0.748 2.196 1.300
C7 1.796 3.145 1.896
C8 2.836 2.408 2.035
S9 2.815 0.700 1.909
C10 -1.296 -1.204 -0.901
C11 -0.507 -2.202 -1.631
C12 -1.609 -2.663 -2.637
C13 -2.660 -1.975 -2.351
O14 -2.573 -1.152 -1.252
H15 -0.255 2.525 0.919
H16 1.512 4.028 1.852
H17 3.703 2.828 2.648
H18 0.474 -2.429 -1.390
H19 -1.291 -3.290 -3.337
H20 -3.584 -2.075 -2.764

Relaxed:
atom x y z
O1 -1.686 0.446 0.789
C2 -0.900 -0.311 0.255
C3 0.556 -0.389 0.731
O4 1.143 -1.457 0.710
C5 1.179 0.837 1.217
C6 0.690 2.124 1.271
C7 1.641 3.037 1.781
C8 2.824 2.424 2.103
S9 2.801 0.750 1.790
C10 -1.270 -1.201 -0.838
C11 -0.577 -2.106 -1.594
C12 -1.502 -2.619 -2.544
C13 -2.680 -1.989 -2.292
O14 -2.562 -1.125 -1.263
H15 -0.311 2.382 0.970
H16 1.460 4.092 1.910
H17 3.709 2.881 2.513
H18 0.456 -2.371 -1.462
H19 -1.321 -3.356 -3.305
H20 -3.654 -2.049 -2.742

C=C[C@@H](OC)OC/C=C/C(C)=O

13.6 kcal/mol higher:
atom x y z
C1 -3.544 0.321 -1.639
C2 -2.659 1.032 -0.946
C3 -2.103 0.635 0.390
O4 -2.546 -0.646 0.712
C5 -2.242 -1.007 2.047
O6 -0.693 0.738 0.420
C7 -0.036 -0.097 -0.525
C8 1.418 -0.074 -0.201
C9 2.379 0.109 -1.110
C10 3.828 0.088 -0.810
C11 4.411 -0.104 0.618
O12 4.631 0.229 -1.714
H13 -3.910 0.671 -2.593
H14 -3.916 -0.620 -1.261
H15 -2.288 1.978 -1.321
H16 -2.421 1.346 1.160
H17 -2.677 -0.290 2.749
H18 -1.165 -1.053 2.211
H19 -2.679 -1.986 2.213
H20 -0.213 0.251 -1.545
H21 -0.422 -1.118 -0.445
H22 1.668 -0.234 0.842
H23 2.137 0.282 -2.152
H24 3.908 -1.047 1.014
H25 3.897 0.697 1.246
H26 5.366 -0.101 0.641

Relaxed:
atom x y z
C1 -3.544 0.321 -1.639
C2 -2.659 1.032 -0.946
C3 -2.103 0.635 0.390
O4 -2.546 -0.646 0.712
C5 -2.242 -1.007 2.047
O6 -0.693 0.738 0.420
C7 -0.036 -0.097 -0.525
C8 1.418 -0.074 -0.201
C9 2.379 0.109 -1.110
C10 3.828 0.088 -0.810
C11 4.281 -0.104 0.615
O12 4.631 0.229 -1.714
H13 -3.910 0.671 -2.593
H14 -3.916 -0.620 -1.261
H15 -2.288 1.978 -1.321
H16 -2.421 1.346 1.160
H17 -2.677 -0.290 2.749
H18 -1.165 -1.053 2.211
H19 -2.679 -1.986 2.213
H20 -0.213 0.251 -1.545
H21 -0.422 -1.118 -0.445
H22 1.668 -0.234 0.842
H23 2.137 0.282 -2.152
H24 3.908 -1.047 1.014
H25 3.897 0.697 1.246
H26 5.366 -0.101 0.641